Computed reaction enthalpies from bond strengths (isolated molecules, 298.15 K, bond dissociation enthalpies in kJ/mol, ±2 kJ/mol)

CCCOC(=O)CSC + S (hydrogen sulfide) → CCS + COC(=O)CSC; broken C-C in CCCOC(=O)CSC 376, S-H in S (hydrogen sulfide) 380; formed C-S in CCS 311, C-H in COC(=O)CSC 416; ΔH 756 - 727 = 29 kJ/mol

CCC=CC(=O)O + BrBr (bromine) → CBr (bromomethane) + O=C(O)C=CCBr; broken C-C in CCC=CC(=O)O 308, Br-Br in BrBr (bromine) 192; formed C-Br in CBr (bromomethane) 294, C-Br in O=C(O)C=CCBr 222; ΔH 500 - 516 = -16 kJ/mol

COc1ccnc(N)c1 + Br (hydrogen bromide) → CBr (bromomethane) + Nc1cc(O)ccn1; broken C-O in COc1ccnc(N)c1 301, Br-H in Br (hydrogen bromide) 365; formed C-Br in CBr (bromomethane) 294, O-H in Nc1cc(O)ccn1 395; ΔH 666 - 689 = -23 kJ/mol